**Computed heats of reaction (gas phase, 298.15 K, from a machine-learned potential, ±2 kJ/mol)**

reaction                                              type                                           reaction enthalpy (kJ/mol)  ΔG (kJ/mol)
C=COC[N+](=O)[O-] + Cl = O=[N+]([O-])COCCCl           addition of hydrogen chloride to the C=C bond  -52                         -9
C=COC[N+](=O)[O-] + C=CC=C = O=[N+]([O-])COC1CC=CCC1  Diels-Alder reaction with 1,3-butadiene        -171                        -111
C=COC[SiH3] + C=CC=C = [SiH3]COC1CC=CCC1              Diels-Alder reaction with 1,3-butadiene        -156                        -96
C=COC[SiH3] + Br = CC(Br)OC[SiH3]                     addition of hydrogen bromide to the C=C bond   -80                         -37
C=COC[Si](C)(C)C + C=CC=C = C[Si](C)(C)COC1CC=CCC1    Diels-Alder reaction with 1,3-butadiene        -155                        -93
C=COC[Si](C)(C)C + O = CC(O)OC[Si](C)(C)C             addition of water to the C=C bond              -68                         -21
C=COCc1cccs1 + Br = BrCCOCc1cccs1                     addition of hydrogen bromide to the C=C bond   -59                         -17
C=COCc1cccs1 + ClCl = C=COC(Cl)c1cccs1 + Cl           chlorination of a saturated carbon             -129                        -126
CC#CCOC=CN + Br = CC#CCOC(Br)CN                       addition of hydrogen bromide to the C=C bond   -72                         -25
CC#CCOC=CN + Br = CC#CCOCC(N)Br                       addition of hydrogen bromide to the C=C bond   -70                         -23
CC(=O)C=COCN + O = CC(O)(O)C=COCN                     hydration of the carbonyl group                2                           47
CC(=O)C=COCN + Br = CC(=O)CC(Br)OCN                   addition of hydrogen bromide to the C=C bond   -61                         -17